**Computed tautomeric equilibria (isolated molecules, 298.15 K, ±0.5 kcal/mol)**

tautomer A: tautomer B; ΔH (A to B) (kcal/mol); ΔG (A to B) (kcal/mol)
- [N-]=[N+]=NC(=O)C1=CCC(=N)O1: [N-]=[N+]=NC(=O)c1ccc(N)o1; -8.5; -8.5
- [N-]=[N+]=NC(O)=C1C=CC(=N)O1: [N-]=[N+]=NC(=O)c1ccc(N)o1; -18.8; -19.0
- [N-]=[N+]=NC(=O)C1C=CC(=N)O1: [N-]=[N+]=NC(=O)c1ccc(N)o1; -8.5; -8.5
- C#Cc1ccc(C(=C)O)s1: C#Cc1ccc(C(C)=O)s1; -12.8; -13.3